Bond strengths, computed (gas phase, 298.15 K, some bonds left out, ±0.5 kcal/mol)

**C1CC2CNCC2O1**

bond: radicals formed; bond dissociation enthalpy (kcal/mol)
C-H: [CH]1NCC2CCOC12 + [H] (hydrogen atom); 92.5
C-H: [CH]1NCC2OCCC12 + [H] (hydrogen atom); 92.6
C-H: [CH]1CC2CNCC2O1 + [H] (hydrogen atom); 94.1
N-H: C1CC2C[N]CC2O1 + [H] (hydrogen atom); 94.4
C-H: C1CC2CNC[C]2O1 + [H] (hydrogen atom); 97.5
C-H: [CH]1COC2CNCC12 + [H] (hydrogen atom); 98.7
C-H: C1C[C]2CNCC2O1 + [H] (hydrogen atom); 101.6

**NCc1cnncc1F**

C-N: [NH2] (amino radical) + [CH2]c1cnncc1F; 73.7
C-H: N[CH]c1cnncc1F + [H] (hydrogen atom); 78.6
C-C: [CH2]N + Fc1[c]cnnc1; 97.4
N-H: [NH]Cc1cnncc1F + [H] (hydrogen atom); 100.2
C-H: NCc1[c]nncc1F + [H] (hydrogen atom); 109.0
C-H: NCc1cnn[c]c1F + [H] (hydrogen atom); 109.5
C-F: NCc1[c]cnnc1 + [F] (fluorine atom); 123.9

**CC(=O)NC(NC(=O)c1ccccc1)C(C)C**

C-C: CC(=O)N[CH]NC(=O)c1ccccc1 + C[CH]C (isopropyl radical); 79.2
C-C: [CH3] (methyl radical) + CC(C)C(N[C]=O)NC(=O)c1ccccc1; 88.9
C-C: C[CH]C(NC(C)=O)NC(=O)c1ccccc1 + [CH3] (methyl radical); 88.9
C-H: CC(=O)N[C](NC(=O)c1ccccc1)C(C)C + [H] (hydrogen atom); 91.4
C-N: CC(=O)N[CH]C(C)C + [NH]C(=O)c1ccccc1; 92.7
C-N: CC([NH])=O + CC(C)[CH]NC(=O)c1ccccc1; 93.1
C-N: C[C]=O (acetyl radical) + CC(C)C([NH])NC(=O)c1ccccc1; 97.2
C-N: CC(=O)NC([NH])C(C)C + O=[C]c1ccccc1; 97.6
C-H: C[C](C)C(NC(C)=O)NC(=O)c1ccccc1 + [H] (hydrogen atom); 98.1
C-H: [CH2]C(=O)NC(NC(=O)c1ccccc1)C(C)C + [H] (hydrogen atom); 98.4
C-C: CC(=O)NC(N[C]=O)C(C)C + [c]1ccccc1 (phenyl radical); 101.8
C-H: [CH2]C(C)C(NC(C)=O)NC(=O)c1ccccc1 + [H] (hydrogen atom); 102.3
N-H: CC(=O)NC([N]C(=O)c1ccccc1)C(C)C + [H] (hydrogen atom); 106.8
N-H: CC(=O)[N]C(NC(=O)c1ccccc1)C(C)C + [H] (hydrogen atom); 107.6
C-H: CC(=O)NC(NC(=O)c1[c]cccc1)C(C)C + [H] (hydrogen atom); 111.3
C-H: CC(=O)NC(NC(=O)c1cc[c]cc1)C(C)C + [H] (hydrogen atom); 112.8
C-H: CC(=O)NC(NC(=O)c1c[c]ccc1)C(C)C + [H] (hydrogen atom); 112.8

**CC(=O)Oc1ccc(F)[nH]1**

C-O: C[C]=O (acetyl radical) + [O]c1ccc(F)[nH]1; 56.4
N-H: CC(=O)OC1=CC=C(F)[N]1 + [H] (hydrogen atom); 79.7
C-C: [CH3] (methyl radical) + O=[C]Oc1ccc(F)[nH]1; 96.3
C-H: [CH2]C(=O)Oc1ccc(F)[nH]1 + [H] (hydrogen atom); 97.8
C-O: CC([O])=O + Fc1cc[c][nH]1; 105.9
C-H: CC(=O)Oc1[c]cc(F)[nH]1 + [H] (hydrogen atom); 121.0
C-H: CC(=O)Oc1c[c]c(F)[nH]1 + [H] (hydrogen atom); 121.4
C-F: CC(=O)Oc1cc[c][nH]1 + [F] (fluorine atom); 128.5

**CC(=O)CNC(=O)C(CBr)C(=O)O**

C-Br: [CH2]C(C(=O)O)C(=O)NCC(C)=O + [Br] (bromine atom); 69.9
C-C: C[C]=O (acetyl radical) + [CH2]NC(=O)C(CBr)C(=O)O; 78.4
C-C: CC(=O)CNC(=O)[CH]C(=O)O + [CH2]Br; 79.6
C-C: CC(=O)CN[C]=O + O=C(O)[CH]CBr; 79.9
C-H: CC(=O)[CH]NC(=O)C(CBr)C(=O)O + [H] (hydrogen atom); 82.9
C-C: CC(=O)CNC(=O)[CH]CBr + O=[C]O; 83.4
C-C: [CH3] (methyl radical) + O=[C]CNC(=O)C(CBr)C(=O)O; 87.0
C-H: CC(=O)CNC(=O)[C](CBr)C(=O)O + [H] (hydrogen atom); 87.3
C-N: [CH2]C(C)=O + [NH]C(=O)C(CBr)C(=O)O; 94.3
C-H: [CH2]C(=O)CNC(=O)C(CBr)C(=O)O + [H] (hydrogen atom); 96.4
C-H: CC(=O)CNC(=O)C([CH]Br)C(=O)O + [H] (hydrogen atom); 98.8
C-N: CC(=O)C[NH] + O=[C]C(CBr)C(=O)O; 102.1
C-O: CC(=O)CNC(=O)C([C]=O)CBr + [OH] (hydroxyl radical); 110.1
N-H: CC(=O)C[N]C(=O)C(CBr)C(=O)O + [H] (hydrogen atom); 111.2
O-H: CC(=O)CNC(=O)C(CBr)C([O])=O + [H] (hydrogen atom); 111.5

**COC(=O)CC(=O)CSC**

C-S: [CH2]C(=O)CC(=O)OC + C[S]; 68.2
C-S: COC(=O)CC(=O)C[S] + [CH3] (methyl radical); 74.8
C-C: COC(=O)C[C]=O + [CH2]SC; 78.1
C-C: [CH2]C(=O)OC + CSC[C]=O; 79.8
C-H: COC(=O)CC(=O)[CH]SC + [H] (hydrogen atom); 84.6
C-C: CO[C]=O + [CH2]C(=O)CSC; 86.5
C-O: [CH3] (methyl radical) + CSCC(=O)CC([O])=O; 89.1
C-H: COC(=O)[CH]C(=O)CSC + [H] (hydrogen atom); 92.4
C-H: [CH2]SCC(=O)CC(=O)OC + [H] (hydrogen atom); 94.4
C-H: [CH2]OC(=O)CC(=O)CSC + [H] (hydrogen atom); 99.9
C-O: C[O] (methoxy radical) + CSCC(=O)C[C]=O; 100.5

**C=CCC1(OC)CC(C(=O)C23CNC2(NN)CCCO3)([N+](=O)[O-])C1**

N-N: C=CCC1(OC)CC(C(=O)C23CNC2([NH])CCCO3)([N+](=O)[O-])C1 + [NH2] (amino radical); 65.9
C-N: C=CCC1(OC)CC(C(=O)C23CN[C]2CCCO3)([N+](=O)[O-])C1 + [NH]N; 69.1
C-C: [CH2]C=C (allyl radical) + CO[C]1CC(C(=O)C23CNC2(NN)CCCO3)([N+](=O)[O-])C1; 73.2
N-H: C=CCC1(OC)CC(C(=O)C23CNC2(N[NH])CCCO3)([N+](=O)[O-])C1 + [H] (hydrogen atom); 79.9
C-C: C=CCC1(OC)C[C]([N+](=O)[O-])C1 + NNC12CCCOC1([C]=O)CN2; 80.8
C-O: C=CCC1([O])CC(C(=O)C23CNC2(NN)CCCO3)([N+](=O)[O-])C1 + [CH3] (methyl radical); 82.3
N-H: C=CCC1(OC)CC(C(=O)C23CNC2([N]N)CCCO3)([N+](=O)[O-])C1 + [H] (hydrogen atom); 83.2
C-C: C=CCC1(OC)CC([C]=O)([N+](=O)[O-])C1 + NNC12CCCO[C]1CN2; 84.1
C-H: C=C[CH]C1(OC)CC(C(=O)C23CNC2(NN)CCCO3)([N+](=O)[O-])C1 + [H] (hydrogen atom); 84.9
C-O: C=CC[C]1CC(C(=O)C23CNC2(NN)CCCO3)([N+](=O)[O-])C1 + C[O] (methoxy radical); 88.5
C-H: C=CCC1(OC)CC(C(=O)C23[CH]NC2(NN)CCCO3)([N+](=O)[O-])C1 + [H] (hydrogen atom); 92.0
C-H: C=CCC1(OC)CC(C(=O)C23CNC2(NN)CC[CH]O3)([N+](=O)[O-])C1 + [H] (hydrogen atom); 93.7
C-H: [CH2]OC1(CC=C)CC(C(=O)C23CNC2(NN)CCCO3)([N+](=O)[O-])C1 + [H] (hydrogen atom); 95.9
N-H: C=CCC1(OC)CC(C(=O)C23C[N]C2(NN)CCCO3)([N+](=O)[O-])C1 + [H] (hydrogen atom); 96.5
C-H: C=CCC1(OC)CC(C(=O)C23CNC2(NN)[CH]CCO3)([N+](=O)[O-])C1 + [H] (hydrogen atom); 98.0
C-H: C=CCC1(OC)CC(C(=O)C23CNC2(NN)C[CH]CO3)([N+](=O)[O-])C1 + [H] (hydrogen atom); 100.3
C-H: C=CCC1(OC)[CH]C(C(=O)C23CNC2(NN)CCCO3)([N+](=O)[O-])C1 + [H] (hydrogen atom); 102.5
C-H: C=[C]CC1(OC)CC(C(=O)C23CNC2(NN)CCCO3)([N+](=O)[O-])C1 + [H] (hydrogen atom); 108.5
C-H: [CH]=CCC1(OC)CC(C(=O)C23CNC2(NN)CCCO3)([N+](=O)[O-])C1 + [H] (hydrogen atom); 110.6

**CC(O[N+](=O)[O-])c1ccc([N+](=O)[O-])cc1**

N-O: CC([O])c1ccc([N+](=O)[O-])cc1 + O=[N+][O-]; 41.8
C-O: C[CH]c1ccc([N+](=O)[O-])cc1 + [O][N+](=O)[O-]; 70.0
C-N: CC(O[N+](=O)[O-])c1cc[c]cc1 + O=[N+][O-]; 73.2
C-H: [CH2]C(O[N+](=O)[O-])c1ccc([N+](=O)[O-])cc1 + [H] (hydrogen atom); 103.9
C-H: CC(O[N+](=O)[O-])c1[c]cc([N+](=O)[O-])cc1 + [H] (hydrogen atom); 113.8
C-H: CC(O[N+](=O)[O-])c1c[c]c([N+](=O)[O-])cc1 + [H] (hydrogen atom); 115.8